**Bond dissociation enthalpies, calculated (isolated molecules, 298.15 K, some bonds left out, ±0.02 eV)**

**O=C(Br)CC(=O)C1CC1**

| bond | radicals formed | bond dissociation enthalpy (eV) |
| --- | --- | --- |
| C-Br | O=[C]CC(=O)C1CC1 + [Br] | 2.967 |
| C-C | [CH2]C(=O)Br + O=[C]C1CC1 | 3.361 |
| C-H | O=C(Br)[CH]C(=O)C1CC1 + [H] | 4.016 |
| C-C | O=[C]CC(=O)Br + [CH]1CC1 | 4.222 |
| C-H | O=C(Br)CC(=O)[C]1CC1 + [H] | 4.529 |
| C-H | O=C(Br)CC(=O)C1[CH]C1 + [H] | 4.760 |

**COCC=C(C)c1ccc(C)cc1**

| bond | radicals formed | bond dissociation enthalpy (eV) |
| --- | --- | --- |
| C-O | C[O] + [CH2]C=C(C)c1ccc(C)cc1 | 2.880 |
| C-H | CO[CH]C=C(C)c1ccc(C)cc1 + [H] | 3.378 |
| C-O | [CH3] + CC(=CC[O])c1ccc(C)cc1 | 3.654 |
| C-H | [CH2]C(=CCOC)c1ccc(C)cc1 + [H] | 3.810 |
| C-H | [CH2]c1ccc(C(C)=CCOC)cc1 + [H] | 3.858 |
| C-C | COCC=[C]c1ccc(C)cc1 + [CH3] | 4.029 |
| C-H | [CH2]OCC=C(C)c1ccc(C)cc1 + [H] | 4.181 |
| C-C | [CH2]OC + [CH]=C(C)c1ccc(C)cc1 | 4.200 |
| C-C | COCC=C(C)c1cc[c]cc1 + [CH3] | 4.479 |
| C-H | COC[C]=C(C)c1ccc(C)cc1 + [H] | 4.735 |
| C-H | COCC=C(C)c1[c]cc(C)cc1 + [H] | 4.853 |
| C-H | COCC=C(C)c1c[c]c(C)cc1 + [H] | 4.865 |
| C-C | C[C]=CCOC + Cc1cc[c]cc1 | 4.884 |

**N#CC(N)C[N+](=O)[O-]**

| bond | radicals formed | bond dissociation enthalpy (eV) |
| --- | --- | --- |
| C-N | [CH2]C(N)C#N + O=[N+][O-] | 2.594 |
| C-C | N#C[CH]N + [CH2][N+](=O)[O-] | 3.110 |
| C-N | N#C[CH]C[N+](=O)[O-] + [NH2] | 3.442 |
| C-H | N#C[C](N)C[N+](=O)[O-] + [H] | 3.516 |
| C-H | N#CC(N)[CH][N+](=O)[O-] + [H] | 4.367 |
| N-H | N#CC([NH])C[N+](=O)[O-] + [H] | 4.496 |
| C-C | [C]#N + N[CH]C[N+](=O)[O-] | 4.586 |

**CC(=C=O)C(F)(F)F**

| bond | radicals formed | bond dissociation enthalpy (eV) |
| --- | --- | --- |
| C-H | [CH2]C(=C=O)C(F)(F)F + [H] | 4.034 |
| C-C | C[C]=C=O + F[C](F)F | 4.237 |
| C-C | [CH3] + O=C=[C]C(F)(F)F | 4.267 |
| C-F | CC(=C=O)[C](F)F + [F] | 5.294 |

**N=C(C[SiH3])c1ccncc1**

| bond | radicals formed | bond dissociation enthalpy (eV) |
| --- | --- | --- |
| C-Si | [CH2]C(=N)c1ccncc1 + [SiH3] | 3.377 |
| C-C | N=[C]c1ccncc1 + [CH2][SiH3] | 3.778 |
| C-H | N=C([CH][SiH3])c1ccncc1 + [H] | 3.992 |
| N-H | [N]=C(C[SiH3])c1ccncc1 + [H] | 4.001 |
| Si-H | N=C(C[SiH2])c1ccncc1 + [H] | 4.003 |
| C-C | N=[C]C[SiH3] + [c]1ccncc1 | 4.353 |
| C-H | N=C(C[SiH3])c1c[c]ncc1 + [H] | 4.655 |
| C-H | N=C(C[SiH3])c1[c]cncc1 + [H] | 4.841 |

**COC(=O)CCc1cccs1**

| bond | radicals formed | bond dissociation enthalpy (eV) |
| --- | --- | --- |
| C-C | [CH2]C(=O)OC + [CH2]c1cccs1 | 3.112 |
| C-H | COC(=O)C[CH]c1cccs1 + [H] | 3.701 |
| C-O | [CH3] + [O]C(=O)CCc1cccs1 | 3.822 |
| C-C | CO[C]=O + [CH2]Cc1cccs1 | 4.097 |
| C-H | COC(=O)[CH]Cc1cccs1 + [H] | 4.119 |
| C-H | [CH2]OC(=O)CCc1cccs1 + [H] | 4.317 |
| C-O | C[O] + O=[C]CCc1cccs1 | 4.366 |
| C-C | [CH2]CC(=O)OC + [c]1cccs1 | 4.696 |
| C-H | COC(=O)CCc1c[c]cs1 + [H] | 4.995 |
| C-H | COC(=O)CCc1[c]ccs1 + [H] | 5.024 |
| C-H | COC(=O)CCc1cc[c]s1 + [H] | 5.098 |

**CC(=O)CCOCOCc1ccco1**

| bond | radicals formed | bond dissociation enthalpy (eV) |
| --- | --- | --- |
| C-O | CC(=O)CCOC[O] + [CH2]c1ccco1 | 2.960 |
| C-C | [CH2]C(C)=O + [CH2]OCOCc1ccco1 | 3.557 |
| C-C | C[C]=O + [CH2]COCOCc1ccco1 | 3.668 |
| C-C | [CH3] + O=[C]CCOCOCc1ccco1 | 3.690 |
| C-O | [CH2]CC(C)=O + [O]COCc1ccco1 | 3.696 |
| C-H | CC(=O)CCOCO[CH]c1ccco1 + [H] | 3.762 |
| C-O | CC(=O)CC[O] + [CH2]OCc1ccco1 | 3.903 |
| C-O | [CH2]OCCC(C)=O + [O]Cc1ccco1 | 3.904 |
| C-H | CC(=O)[CH]COCOCc1ccco1 + [H] | 4.048 |
| C-H | CC(=O)C[CH]OCOCc1ccco1 + [H] | 4.140 |
| C-H | [CH2]C(=O)CCOCOCc1ccco1 + [H] | 4.191 |
| C-H | CC(=O)CCO[CH]OCc1ccco1 + [H] | 4.241 |
| C-C | [CH2]OCOCCC(C)=O + [c]1ccco1 | 4.691 |
| C-H | CC(=O)CCOCOCc1cc[c]o1 + [H] | 5.190 |
| C-H | CC(=O)CCOCOCc1c[c]co1 + [H] | 5.203 |
| C-H | CC(=O)CCOCOCc1[c]cco1 + [H] | 5.207 |

**N#CCNC(N)=S**

| bond | radicals formed | bond dissociation enthalpy (eV) |
| --- | --- | --- |
| C-N | [CH2]C#N + [NH]C(N)=S | 2.997 |
| C-H | N#C[CH]NC(N)=S + [H] | 3.687 |
| C-N | N#CC[NH] + N[C]=S | 3.947 |
| C-N | N#CCN[C]=S + [NH2] | 4.055 |
| N-H | N#CC[N]C(N)=S + [H] | 4.195 |
| N-H | N#CCNC([NH])=S + [H] | 4.196 |
| C-C | [C]#N + [CH2]NC(N)=S | 4.704 |